Calculated positions (Å), a relaxed molecule. Atoms in the order of the SMILES, hydrogens last

NCCC(=O)/C=C(\O)C(F)F:

Double bonds: C4=O5, C6=C7

C6=C7 Z: C4 and O8 on the same side

{"atoms": ["N", "C", "C", "C", "O", "C", "C", "O", "C", "F", "F", "H", "H", "H", "H", "H", "H", "H", "H", "H"],
 "positions": [[1.837, 2.273, 1.284], [2.408, 1.364, 0.293], [1.658, 0.047, 0.301], [0.232, 0.166, -0.167], [-0.207, 1.236, -0.605], [-0.607, -1.018, -0.095], [-1.893, -0.958, -0.506], [-2.487, 0.126, -0.984], [-2.835, -2.13, -0.467], [-2.273, -3.174, 0.178], [-3.11, -2.526, -1.732], [2.45, 3.064, 1.425], [0.962, 2.638, 0.933], [3.445, 1.171, 0.568], [2.406, 1.771, -0.723], [2.149, -0.689, -0.343], [1.646, -0.373, 1.309], [-0.214, -1.944, 0.29], [-1.791, 0.831, -0.981], [-3.774, -1.874, 0.023]]}